## Heats of reaction, computed (gas phase, 298.15 K, machine-learned potential, ±3 kJ/mol)

{"reaction": "CCC(=C=O)CCCO → C=CCC(=C=O)CC + O", "reaction_enthalpy_kj_per_mol": 36, "gibbs_energy_of_reaction_kj_per_mol": -11, "log10_k": 2.0}
{"reaction": "CCC(=C=O)CCCO + ClCl → O=C=C(CCCl)CCCO + Cl", "reaction_enthalpy_kj_per_mol": -123, "gibbs_energy_of_reaction_kj_per_mol": -118, "log10_k": 20.6}
{"reaction": "CCC(=C=O)CCCO → CCC(=C=O)CCC=O + [H][H]", "reaction_enthalpy_kj_per_mol": 71, "gibbs_energy_of_reaction_kj_per_mol": 33, "log10_k": -5.8}
{"reaction": "CCC(=C=O)CCCO + ClCl → CCC(=C=O)C(Cl)CCO + Cl", "reaction_enthalpy_kj_per_mol": -133, "gibbs_energy_of_reaction_kj_per_mol": -131, "log10_k": 23.0}
{"reaction": "CCC(=C=O)CCCO + C → CCC + O=C=CCCCO", "reaction_enthalpy_kj_per_mol": 15, "gibbs_energy_of_reaction_kj_per_mol": 8, "log10_k": -1.4}
{"reaction": "CC(CF)CC=O + ClCl → CC(CC=O)C(F)Cl + Cl", "reaction_enthalpy_kj_per_mol": -132, "gibbs_energy_of_reaction_kj_per_mol": -129, "log10_k": 22.6}
{"reaction": "CC(CF)CC=O + OO → CC(CF)CC(=O)O + O", "reaction_enthalpy_kj_per_mol": -371, "gibbs_energy_of_reaction_kj_per_mol": -366, "log10_k": 64.1}
{"reaction": "CC(CF)CC=O + C → C=O + CCC(C)CF", "reaction_enthalpy_kj_per_mol": 48, "gibbs_energy_of_reaction_kj_per_mol": 42, "log10_k": -7.4}
{"reaction": "CC(CF)CC=O + CN → CN=CCC(C)CF + O", "reaction_enthalpy_kj_per_mol": -20, "gibbs_energy_of_reaction_kj_per_mol": -14, "log10_k": 2.5}
{"reaction": "CC(CF)CC=O + CO → COC(O)CC(C)CF", "reaction_enthalpy_kj_per_mol": -47, "gibbs_energy_of_reaction_kj_per_mol": 7, "log10_k": -1.2}
{"reaction": "CC(CF)CC=O + O → CC(CF)CC(O)O", "reaction_enthalpy_kj_per_mol": -26, "gibbs_energy_of_reaction_kj_per_mol": 21, "log10_k": -3.7}
{"reaction": "CC(CF)CC=O + NO → CC(CF)CC=NO + O", "reaction_enthalpy_kj_per_mol": -50, "gibbs_energy_of_reaction_kj_per_mol": -46, "log10_k": 8.1}
{"reaction": "CC(CF)CC=O + C → CCCC=O + CCF", "reaction_enthalpy_kj_per_mol": 17, "gibbs_energy_of_reaction_kj_per_mol": 7, "log10_k": -1.2}
{"reaction": "CN=CCc1cccs1 + [H][H] → CNCCc1cccs1", "reaction_enthalpy_kj_per_mol": -88, "gibbs_energy_of_reaction_kj_per_mol": -50, "log10_k": 8.7}
{"reaction": "CN=CCc1cccs1 + ClCl → CN=CCc1cc(Cl)cs1 + Cl", "reaction_enthalpy_kj_per_mol": -116, "gibbs_energy_of_reaction_kj_per_mol": -114, "log10_k": 19.9}
{"reaction": "CN=CCc1cccs1 + C → C=NC + CCc1cccs1", "reaction_enthalpy_kj_per_mol": 32, "gibbs_energy_of_reaction_kj_per_mol": 25, "log10_k": -4.3}
{"reaction": "CN=CCc1cccs1 + ClCl → CN=CCc1sccc1Cl + Cl", "reaction_enthalpy_kj_per_mol": -120, "gibbs_energy_of_reaction_kj_per_mol": -117, "log10_k": 20.5}
{"reaction": "CN=CCc1cccs1 + C → CC=NC + Cc1cccs1", "reaction_enthalpy_kj_per_mol": 8, "gibbs_energy_of_reaction_kj_per_mol": -2, "log10_k": 0.3}
{"reaction": "CN=CCc1cccs1 + O[N+](=O)[O-] → CN=CCc1sccc1[N+](=O)[O-] + O", "reaction_enthalpy_kj_per_mol": -123, "gibbs_energy_of_reaction_kj_per_mol": -115, "log10_k": 20.2}
{"reaction": "CN=CCc1cccs1 + O[N+](=O)[O-] → CN=CCc1ccc([N+](=O)[O-])s1 + O", "reaction_enthalpy_kj_per_mol": -112, "gibbs_energy_of_reaction_kj_per_mol": -106, "log10_k": 18.6}
{"reaction": "CN=CCc1cccs1 + ClCl → CN=CC(Cl)c1cccs1 + Cl", "reaction_enthalpy_kj_per_mol": -116, "gibbs_energy_of_reaction_kj_per_mol": -113, "log10_k": 19.9}
{"reaction": "ONc1ccncn1 + O[N+](=O)[O-] → O=[N+]([O-])c1nccc(NO)n1 + O", "reaction_enthalpy_kj_per_mol": -104, "gibbs_energy_of_reaction_kj_per_mol": -99, "log10_k": 17.3}
{"reaction": "ONc1ccncn1 + O[N+](=O)[O-] → O=[N+]([O-])c1cc(NO)ncn1 + O", "reaction_enthalpy_kj_per_mol": -113, "gibbs_energy_of_reaction_kj_per_mol": -107, "log10_k": 18.8}
{"reaction": "ONc1ccncn1 + ClCl → ONc1cc(Cl)ncn1 + Cl", "reaction_enthalpy_kj_per_mol": -129, "gibbs_energy_of_reaction_kj_per_mol": -126, "log10_k": 22.2}
{"reaction": "ONc1ccncn1 + ClCl → ONc1ccnc(Cl)n1 + Cl", "reaction_enthalpy_kj_per_mol": -126, "gibbs_energy_of_reaction_kj_per_mol": -123, "log10_k": 21.6}
{"reaction": "C#CCCCN=O + ClCl → C#CCC(Cl)CN=O + Cl", "reaction_enthalpy_kj_per_mol": -120, "gibbs_energy_of_reaction_kj_per_mol": -118, "log10_k": 20.6}
{"reaction": "C#CCCCN=O + ClCl → C#CC(Cl)CCN=O + Cl", "reaction_enthalpy_kj_per_mol": -109, "gibbs_energy_of_reaction_kj_per_mol": -107, "log10_k": 18.8}
{"reaction": "C#CCCCN=O + [H][H] → C=CCCCN=O", "reaction_enthalpy_kj_per_mol": -167, "gibbs_energy_of_reaction_kj_per_mol": -131, "log10_k": 22.9}
{"reaction": "C#CCCCN=O + C → C#C + CCCCN=O", "reaction_enthalpy_kj_per_mol": 29, "gibbs_energy_of_reaction_kj_per_mol": 28, "log10_k": -4.9}
{"reaction": "C#CCCCN=O + C → C#CCCC + CN=O", "reaction_enthalpy_kj_per_mol": 15, "gibbs_energy_of_reaction_kj_per_mol": 6, "log10_k": -1.1}
{"reaction": "NC1CCC1Cl → NC1C=CC1 + Cl", "reaction_enthalpy_kj_per_mol": 93, "gibbs_energy_of_reaction_kj_per_mol": 48, "log10_k": -8.4}
{"reaction": "NC1CCC1Cl + O → NC1CCC1O + Cl", "reaction_enthalpy_kj_per_mol": 22, "gibbs_energy_of_reaction_kj_per_mol": 26, "log10_k": -4.5}
{"reaction": "NC1CCC1Cl → NC1=CCC1 + Cl", "reaction_enthalpy_kj_per_mol": 64, "gibbs_energy_of_reaction_kj_per_mol": 18, "log10_k": -3.2}
{"reaction": "NC1CCC1Cl + ClCl → NC1(Cl)CCC1Cl + Cl", "reaction_enthalpy_kj_per_mol": -146, "gibbs_energy_of_reaction_kj_per_mol": -142, "log10_k": 24.9}
{"reaction": "NC1CCC1Cl + [H][H] → CC(N)C(C)Cl", "reaction_enthalpy_kj_per_mol": -144, "gibbs_energy_of_reaction_kj_per_mol": -111, "log10_k": 19.5}
{"reaction": "NC1CCC1Cl + [H][H] → CCC(Cl)CN", "reaction_enthalpy_kj_per_mol": -133, "gibbs_energy_of_reaction_kj_per_mol": -103, "log10_k": 18.0}
{"reaction": "NC1CCC1Cl + ClCl → NC1CCC1(Cl)Cl + Cl", "reaction_enthalpy_kj_per_mol": -125, "gibbs_energy_of_reaction_kj_per_mol": -121, "log10_k": 21.2}
{"reaction": "CC(=O)C(O)N(C)C → CC(=O)C(=O)N(C)C + [H][H]", "reaction_enthalpy_kj_per_mol": 30, "gibbs_energy_of_reaction_kj_per_mol": -12, "log10_k": 2.0}
{"reaction": "CC(=O)C(O)N(C)C + ClCl → CC(=O)C(O)N(C)CCl + Cl", "reaction_enthalpy_kj_per_mol": -127, "gibbs_energy_of_reaction_kj_per_mol": -126, "log10_k": 22.0}
{"reaction": "CC(=O)C(O)N(C)C + O → CN(C)C(O)C(C)(O)O", "reaction_enthalpy_kj_per_mol": -25, "gibbs_energy_of_reaction_kj_per_mol": 27, "log10_k": -4.7}
{"reaction": "CC(=O)C(O)N(C)C + C#N → CN(C)C(O)C(C)(O)C#N", "reaction_enthalpy_kj_per_mol": -35, "gibbs_energy_of_reaction_kj_per_mol": 15, "log10_k": -2.5}
{"reaction": "CC(=O)C(O)N(C)C + NO → CC(=NO)C(O)N(C)C + O", "reaction_enthalpy_kj_per_mol": -43, "gibbs_energy_of_reaction_kj_per_mol": -37, "log10_k": 6.4}
{"reaction": "CC(=O)C(O)N(C)C + CN → CN=C(C)C(O)N(C)C + O", "reaction_enthalpy_kj_per_mol": -10, "gibbs_energy_of_reaction_kj_per_mol": -5, "log10_k": 0.9}
{"reaction": "CC(=O)C(O)N(C)C + CO → COC(C)(O)C(O)N(C)C", "reaction_enthalpy_kj_per_mol": -41, "gibbs_energy_of_reaction_kj_per_mol": 18, "log10_k": -3.1}
{"reaction": "CC(=O)C(O)N(C)C + C → CC + CN(C)C(O)C=O", "reaction_enthalpy_kj_per_mol": 46, "gibbs_energy_of_reaction_kj_per_mol": 44, "log10_k": -7.8}
{"reaction": "OCN1CCC(F)C1 → O=CN1CCC(F)C1 + [H][H]", "reaction_enthalpy_kj_per_mol": 5, "gibbs_energy_of_reaction_kj_per_mol": -34, "log10_k": 6.0}
{"reaction": "OCN1CCC(F)C1 + ClCl → OCN1CC(F)C(Cl)C1 + Cl", "reaction_enthalpy_kj_per_mol": -119, "gibbs_energy_of_reaction_kj_per_mol": -118, "log10_k": 20.7}
{"reaction": "OCN1CCC(F)C1 + ClCl → OCN1CCC(F)C1Cl + Cl", "reaction_enthalpy_kj_per_mol": -143, "gibbs_energy_of_reaction_kj_per_mol": -143, "log10_k": 25.1}
{"reaction": "C=Cc1cc(N)n[nH]1 + Br → CC(Br)c1cc(N)n[nH]1", "reaction_enthalpy_kj_per_mol": -67, "gibbs_energy_of_reaction_kj_per_mol": -21, "log10_k": 3.6}
{"reaction": "C=Cc1cc(N)n[nH]1 + Cl → CC(Cl)c1cc(N)n[nH]1", "reaction_enthalpy_kj_per_mol": -57, "gibbs_energy_of_reaction_kj_per_mol": -11, "log10_k": 2.0}
{"reaction": "C=Cc1cc(N)n[nH]1 + [H][H] → CCc1cc(N)n[nH]1", "reaction_enthalpy_kj_per_mol": -117, "gibbs_energy_of_reaction_kj_per_mol": -81, "log10_k": 14.2}
{"reaction": "C=Cc1cc(N)n[nH]1 + ClCl → C=Cc1[nH]nc(N)c1Cl + Cl", "reaction_enthalpy_kj_per_mol": -115, "gibbs_energy_of_reaction_kj_per_mol": -113, "log10_k": 19.9}
{"reaction": "C=Cc1cc(N)n[nH]1 + BrBr → Nc1cc(C(Br)CBr)[nH]n1", "reaction_enthalpy_kj_per_mol": -104, "gibbs_energy_of_reaction_kj_per_mol": -56, "log10_k": 9.8}
{"reaction": "C=Cc1cc(N)n[nH]1 + Br → Nc1cc(CCBr)[nH]n1", "reaction_enthalpy_kj_per_mol": -62, "gibbs_energy_of_reaction_kj_per_mol": -16, "log10_k": 2.7}
{"reaction": "C=Cc1cc(N)n[nH]1 + C → C=C + Cc1cc(N)n[nH]1", "reaction_enthalpy_kj_per_mol": 28, "gibbs_energy_of_reaction_kj_per_mol": 23, "log10_k": -4.0}
{"reaction": "C=Cc1cc(N)n[nH]1 + O[N+](=O)[O-] → C=Cc1[nH]nc(N)c1[N+](=O)[O-] + O", "reaction_enthalpy_kj_per_mol": -133, "gibbs_energy_of_reaction_kj_per_mol": -125, "log10_k": 21.8}
{"reaction": "COC=CC=CC(F)F + ClCl → COC=CC=CC(F)(F)Cl + Cl", "reaction_enthalpy_kj_per_mol": -124, "gibbs_energy_of_reaction_kj_per_mol": -120, "log10_k": 21.0}
{"reaction": "COC=CC=CC(F)F + C=C → COC1C=CC(C(F)F)CC1", "reaction_enthalpy_kj_per_mol": -155, "gibbs_energy_of_reaction_kj_per_mol": -96, "log10_k": 16.8}
{"reaction": "COC=CC=CC(F)F + C=CC=C → COC=CC1CC=CCC1C(F)F", "reaction_enthalpy_kj_per_mol": -152, "gibbs_energy_of_reaction_kj_per_mol": -89, "log10_k": 15.6}
{"reaction": "COC=CC=CC(F)F + ClCl → FC(F)C=CC=COCCl + Cl", "reaction_enthalpy_kj_per_mol": -118, "gibbs_energy_of_reaction_kj_per_mol": -115, "log10_k": 20.1}
{"reaction": "COC=CC=CC(F)F + [H][H] → COC=CCCC(F)F", "reaction_enthalpy_kj_per_mol": -107, "gibbs_energy_of_reaction_kj_per_mol": -70, "log10_k": 12.3}
{"reaction": "COC=CC=CC(F)F + C=CC=C → COC1CC=CCC1C=CC(F)F", "reaction_enthalpy_kj_per_mol": -137, "gibbs_energy_of_reaction_kj_per_mol": -76, "log10_k": 13.3}
{"reaction": "COC=CC=CC(F)F + O → COC=CCC(O)C(F)F", "reaction_enthalpy_kj_per_mol": -25, "gibbs_energy_of_reaction_kj_per_mol": 23, "log10_k": -4.0}
{"reaction": "COC=CC=CC(F)F + Cl → COC(Cl)CC=CC(F)F", "reaction_enthalpy_kj_per_mol": -47, "gibbs_energy_of_reaction_kj_per_mol": -3, "log10_k": 0.5}
{"reaction": "CSC1CCCCOC1 + ClCl → CSC1CCCC(Cl)OC1 + Cl", "reaction_enthalpy_kj_per_mol": -135, "gibbs_energy_of_reaction_kj_per_mol": -130, "log10_k": 22.8}
{"reaction": "CSC1CCCCOC1 + ClCl → CSC1(Cl)CCCCOC1 + Cl", "reaction_enthalpy_kj_per_mol": -129, "gibbs_energy_of_reaction_kj_per_mol": -124, "log10_k": 21.6}
{"reaction": "CSC1CCCCOC1 + OO → CS(=O)C1CCCCOC1 + O", "reaction_enthalpy_kj_per_mol": -219, "gibbs_energy_of_reaction_kj_per_mol": -211, "log10_k": 37.0}
{"reaction": "CCC1=CC(C(F)F)C1 + C → CCC1=CC(C)C1 + FCF", "reaction_enthalpy_kj_per_mol": 41, "gibbs_energy_of_reaction_kj_per_mol": 34, "log10_k": -5.9}
{"reaction": "CCC1=CC(C(F)F)C1 + Cl → CCC1(Cl)CC(C(F)F)C1", "reaction_enthalpy_kj_per_mol": -81, "gibbs_energy_of_reaction_kj_per_mol": -33, "log10_k": 5.7}
{"reaction": "CCC1=CC(C(F)F)C1 + ClCl → CCC1=CC(C(F)(F)Cl)C1 + Cl", "reaction_enthalpy_kj_per_mol": -129, "gibbs_energy_of_reaction_kj_per_mol": -125, "log10_k": 21.9}
{"reaction": "CCC1=CC(C(F)F)C1 + [H][H] → CCC1CC(C(F)F)C1", "reaction_enthalpy_kj_per_mol": -127, "gibbs_energy_of_reaction_kj_per_mol": -89, "log10_k": 15.6}
{"reaction": "CCC1=CC(C(F)F)C1 + BrBr → CCC1(Br)CC(C(F)F)C1Br", "reaction_enthalpy_kj_per_mol": -134, "gibbs_energy_of_reaction_kj_per_mol": -83, "log10_k": 14.6}
{"reaction": "CCC1=CC(C(F)F)C1 + Br → CCC1(Br)CC(C(F)F)C1", "reaction_enthalpy_kj_per_mol": -87, "gibbs_energy_of_reaction_kj_per_mol": -39, "log10_k": 6.8}
{"reaction": "CCC1=CC(C(F)F)C1 + ClCl → FC(F)C1C=C(CCCl)C1 + Cl", "reaction_enthalpy_kj_per_mol": -119, "gibbs_energy_of_reaction_kj_per_mol": -116, "log10_k": 20.3}
{"reaction": "CCC1=CC(C(F)F)C1 + Br → CCC1CC(C(F)F)C1Br", "reaction_enthalpy_kj_per_mol": -85, "gibbs_energy_of_reaction_kj_per_mol": -39, "log10_k": 6.8}